Computed conformers (isolated molecules, atoms numbered as in the SMILES, hydrogens last, ±0.1 kcal/mol)

C=C[C@@H](C[C@H](C=C)[S@@](C)=O)C(C)=O:

| conformer | shape | relative energy (kcal/mol) |
| --- | --- | --- |
| 1 | C1-C2-C3-C4 122°; C2-C3-C4-C5 171°; C3-C4-C5-C6 179°; C4-C5-C6-C7 118°; C4-C5-S8-C9 -176° | 0.00 |
| 2 | C1-C2-C3-C4 -102°; C2-C3-C4-C5 177°; C3-C4-C5-C6 180°; C4-C5-C6-C7 118°; C4-C5-S8-C9 -177° | 1.01 |
| 3 | C1-C2-C3-C4 127°; C2-C3-C4-C5 -144°; C3-C4-C5-C6 66°; C4-C5-C6-C7 5°; C4-C5-S8-C9 -61° | 1.76 |
| 4 | C1-C2-C3-C4 105°; C2-C3-C4-C5 47°; C3-C4-C5-C6 -179°; C4-C5-C6-C7 119°; C4-C5-S8-C9 -178° | 2.15 |
| 5 | C1-C2-C3-C4 121°; C2-C3-C4-C5 -67°; C3-C4-C5-C6 -77°; C4-C5-C6-C7 -5°; C4-C5-S8-C9 66° | 2.37 |

C=C[C@@H](C[C@H](C=C)[S@](C)=O)C(C)=O:

| conformer | shape | relative energy (kcal/mol) |
| --- | --- | --- |
| 1 | C1-C2-C3-C4 125°; C2-C3-C4-C5 175°; C3-C4-C5-C6 180°; C4-C5-C6-C7 -5°; C4-C5-S8-C9 51° | 0.00 |
| 2 | C1-C2-C3-C4 123°; C2-C3-C4-C5 173°; C3-C4-C5-C6 176°; C4-C5-C6-C7 140°; C4-C5-S8-C9 56° | 0.28 |
| 3 | C1-C2-C3-C4 125°; C2-C3-C4-C5 -62°; C3-C4-C5-C6 -62°; C4-C5-C6-C7 121°; C4-C5-S8-C9 -177° | 0.79 |
| 4 | C1-C2-C3-C4 126°; C2-C3-C4-C5 -166°; C3-C4-C5-C6 -70°; C4-C5-C6-C7 141°; C4-C5-S8-C9 66° | 1.10 |

C=C[C@H](C[C@H](C=C)C(C)=O)[S@@](C)=O:

| conformer | shape | relative energy (kcal/mol) |
| --- | --- | --- |
| 1 | C1-C2-C3-C4 -120°; C2-C3-C4-C5 53°; C3-C4-C5-C6 176°; C4-C5-C6-C7 122°; C4-C5-C8-C9 -155° | 0.00 |
| 2 | C1-C2-C3-C4 -118°; C2-C3-C4-C5 178°; C3-C4-C5-C6 -62°; C4-C5-C6-C7 114°; C4-C5-C8-C9 -98° | 1.09 |
| 3 | C1-C2-C3-C4 3°; C2-C3-C4-C5 84°; C3-C4-C5-C6 -177°; C4-C5-C6-C7 129°; C4-C5-C8-C9 56° | 2.01 |
| 4 | C1-C2-C3-C4 -132°; C2-C3-C4-C5 71°; C3-C4-C5-C6 -175°; C4-C5-C6-C7 124°; C4-C5-C8-C9 -154° | 2.12 |